Geometry and vibrations, calculated (gas phase, Å, at the energy minimum)

COC(=O)C[C@@H](O)[C@@H](O)C(N)=O, C6H11NO5:

23
COC(=O)C[C@@H](O)[C@@H](O)C(N)=O
O -0.933 -2.095 -0.554
O 1.216 2.740 2.714
N 2.185 0.689 2.736
C -1.021 -1.082 -1.215
C 0.314 0.207 0.459
C -0.253 0.183 -0.951
C -2.538 -2.168 -2.614
H 2.215 -0.206 2.275
O 0.336 2.595 0.296
H 2.395 0.769 3.714
C 1.102 1.493 0.692
H 0.363 3.197 1.058
H -3.195 -2.445 -1.795
H 0.694 -1.675 0.478
H 0.565 0.232 -1.675
C 1.501 1.690 2.157
H -1.851 -2.984 -2.816
H 2.022 1.426 0.099
H -3.111 -1.917 -3.499
H -0.892 1.045 -1.123
H -0.511 0.161 1.179
O -1.810 -0.977 -2.283
O 1.207 -0.878 0.667

Harmonic vibrations (cm^-1): 34, 59, 71, 94, 118, 154, 190, 228, 235, 333, 336, 366, 378, 418, 446, 502, 520, 562, 610, 615, 626, 672, 719, 755, 882, 893, 936, 1035, 1062, 1082, 1127, 1137, 1174, 1185, 1216, 1218, 1244, 1263, 1297, 1351, 1371, 1380, 1402, 1448, 1458, 1484, 1492, 1498, 1507, 1631, 1756, 1762, 3001, 3019, 3056, 3070, 3139, 3155, 3188, 3555, 3646, 3709, 3727
Zero-point energy: 488 kJ/mol
Entropy at 298.15 K (vibrations below 60 cm^-1 counted as 60): 470.2 J/(mol K)
Rotational constants (GHz): 2.329, 0.422, 0.373

COC(=O)C[C@@H](O)[C@H](O)F, C5H9FO4:

19
COC(=O)C[C@@H](O)[C@H](O)F
C 0.100 -0.708 0.936
C -0.698 0.650 -1.012
H -0.233 -2.737 2.592
O -1.123 1.712 -0.184
F -1.418 1.628 -3.024
H 1.309 0.566 -0.241
O -0.867 -0.393 1.593
C 0.716 -2.207 2.613
H -1.525 -0.033 -1.220
H 0.810 -0.910 -1.053
C 0.466 -0.111 -0.395
C -0.272 1.293 -2.324
H 0.289 0.603 -2.953
O 0.984 -1.625 1.329
H 0.678 -1.435 3.376
H -1.358 1.317 0.664
O 0.500 2.405 -2.119
H 0.106 2.875 -1.373
H 1.535 -2.892 2.796

Harmonic vibrations (cm^-1): 35, 70, 100, 131, 153, 183, 243, 288, 319, 333, 382, 502, 532, 552, 591, 639, 709, 756, 879, 919, 962, 1028, 1042, 1085, 1133, 1186, 1188, 1216, 1227, 1240, 1247, 1343, 1372, 1396, 1401, 1449, 1463, 1484, 1490, 1498, 1508, 1771, 3046, 3059, 3071, 3101, 3113, 3156, 3188, 3752, 3760
Zero-point energy: 397 kJ/mol
Entropy at 298.15 K (vibrations below 60 cm^-1 counted as 60): 426.8 J/(mol K)
Rotational constants (GHz): 3.579, 0.583, 0.555

COC(=O)C[C@@H](O)[C@@H](O)[S@@](C)=O, C6H12O5S:

24
COC(=O)C[C@@H](O)[C@@H](O)[S@@](C)=O
H 0.224 -1.612 -0.544
H -2.255 -0.968 -4.210
C -0.733 -1.277 -0.140
C 0.281 0.675 1.225
H 3.763 1.643 0.460
H -3.196 0.002 -3.042
S 1.835 0.330 0.293
C -1.411 -0.409 -1.163
H -1.536 -0.341 1.616
C 2.763 1.740 0.872
O 0.529 1.064 2.538
O -1.779 0.727 -0.986
H 0.591 0.243 3.045
H -1.613 0.579 -3.590
C -0.558 -0.611 1.218
O 0.008 -1.523 2.144
H 2.287 2.646 0.499
H 0.920 -1.683 1.845
H 2.776 1.726 1.958
C -2.202 -0.304 -3.355
H -1.331 -2.178 -0.004
O 2.424 -0.884 0.950
O -1.566 -1.064 -2.320
H -0.220 1.479 0.690

Harmonic vibrations (cm^-1): 26, 45, 66, 125, 138, 158, 182, 187, 216, 243, 262, 289, 315, 344, 359, 380, 484, 504, 530, 601, 607, 711, 720, 724, 765, 856, 919, 956, 968, 999, 1029, 1058, 1094, 1116, 1128, 1186, 1205, 1217, 1238, 1252, 1289, 1320, 1336, 1370, 1412, 1441, 1454, 1464, 1473, 1481, 1482, 1498, 1508, 1785, 3052, 3062, 3068, 3081, 3110, 3115, 3151, 3155, 3177, 3184, 3608, 3719
Zero-point energy: 502 kJ/mol
Entropy at 298.15 K (vibrations below 60 cm^-1 counted as 60): 486.0 J/(mol K)
Rotational constants (GHz): 1.321, 0.490, 0.451

COC(=O)C[C@@H](O)[C@@H](O)[S@](C)=O, C6H12O5S:

24
COC(=O)C[C@@H](O)[C@@H](O)[S@](C)=O
H 1.199 2.663 2.861
H 1.125 3.957 1.631
H -2.458 -0.233 -2.461
H -0.222 -0.987 -2.078
H -3.688 0.055 -1.201
O -1.061 1.157 -0.530
H -0.517 -3.037 -0.218
C 1.050 -1.338 -0.355
C 1.704 0.028 -0.165
H 1.690 -1.920 -1.021
O -0.826 -2.646 -1.048
C 1.147 0.827 0.983
O 0.573 0.344 1.938
O 0.965 -2.086 0.843
S -1.552 -0.228 -0.270
O 1.419 2.117 0.866
H 1.629 0.624 -1.072
C -0.317 -1.345 -1.049
H -0.250 2.836 1.845
H 0.701 -1.457 1.535
H -3.075 -1.604 -1.474
H 2.763 -0.128 0.046
C -2.829 -0.545 -1.486
C 0.830 2.945 1.879

Harmonic vibrations (cm^-1): 56, 73, 91, 122, 149, 165, 193, 197, 203, 246, 256, 282, 309, 336, 371, 384, 418, 556, 566, 607, 622, 708, 718, 748, 792, 874, 917, 949, 957, 985, 1034, 1077, 1082, 1102, 1138, 1184, 1218, 1233, 1242, 1283, 1288, 1329, 1329, 1382, 1418, 1434, 1454, 1460, 1470, 1479, 1488, 1497, 1507, 1756, 3046, 3048, 3054, 3063, 3069, 3132, 3153, 3156, 3171, 3186, 3619, 3711
Zero-point energy: 503 kJ/mol
Entropy at 298.15 K (vibrations below 60 cm^-1 counted as 60): 479.1 J/(mol K)
Rotational constants (GHz): 1.253, 0.657, 0.499

COC(=O)C[C@@H](O)[C@H](O)[S@@](C)=O, C6H12O5S:

24
COC(=O)C[C@@H](O)[C@H](O)[S@@](C)=O
H -3.618 1.278 -0.958
O -1.742 2.157 -1.101
O 0.859 0.262 2.511
C 1.164 0.254 0.121
C 0.602 -0.471 1.351
H 2.999 -0.097 0.521
C -1.005 1.080 -0.813
H -0.469 -0.652 1.274
H 0.170 2.099 0.637
O 2.782 -1.959 0.921
H 1.709 0.699 2.358
H 1.193 -0.428 -0.730
H -2.927 1.319 -2.588
C 0.328 1.466 -0.236
O 2.467 0.712 0.433
H 0.433 -2.390 -0.693
H -0.599 -3.046 0.611
H 0.865 -3.929 0.104
H -3.495 2.832 -1.828
S 1.406 -2.122 1.493
H 0.865 2.068 -0.970
C 0.420 -2.947 0.240
C -3.032 1.868 -1.657
O -1.378 -0.054 -1.002

Harmonic vibrations (cm^-1): 36, 47, 75, 92, 151, 160, 170, 181, 213, 229, 247, 289, 305, 342, 360, 403, 417, 527, 546, 583, 690, 699, 723, 739, 768, 863, 919, 949, 972, 998, 1026, 1058, 1083, 1100, 1132, 1186, 1201, 1217, 1242, 1256, 1274, 1307, 1340, 1389, 1400, 1429, 1451, 1465, 1470, 1471, 1483, 1498, 1508, 1778, 3051, 3068, 3069, 3075, 3104, 3117, 3152, 3154, 3165, 3185, 3626, 3714
Zero-point energy: 502 kJ/mol
Entropy at 298.15 K (vibrations below 60 cm^-1 counted as 60): 488.8 J/(mol K)
Rotational constants (GHz): 1.488, 0.452, 0.401

COC(=O)C[C@@H](O)[C@H](O)[S@](C)=O, C6H12O5S:

24
COC(=O)C[C@@H](O)[C@H](O)[S@](C)=O
C -2.890 3.063 -0.637
O 2.070 -2.770 -0.459
C 0.774 -0.106 -0.839
H 2.437 -1.041 -1.126
C -1.143 1.520 -0.724
H -2.993 4.141 -0.612
C 0.805 -3.187 1.820
H -0.155 -3.016 2.306
H -3.309 2.614 0.259
H 0.229 -0.620 -1.636
O 2.169 -0.106 -1.085
H 1.020 -4.251 1.779
C 0.349 1.348 -0.787
S 0.698 -2.626 0.128
H -0.511 -0.695 0.830
O 1.398 -0.383 1.471
O -1.479 2.815 -0.702
H 0.724 1.858 -1.675
H 0.799 1.846 0.073
H -3.386 2.647 -1.510
H 1.600 -2.642 2.320
O -1.948 0.621 -0.695
H 2.229 -0.202 1.009
C 0.515 -0.828 0.491

Harmonic vibrations (cm^-1): 32, 50, 72, 89, 147, 156, 181, 185, 209, 239, 255, 281, 302, 336, 356, 377, 484, 506, 529, 580, 689, 714, 723, 737, 762, 863, 921, 955, 967, 996, 1028, 1059, 1076, 1102, 1132, 1186, 1207, 1216, 1239, 1255, 1278, 1317, 1334, 1382, 1404, 1428, 1455, 1464, 1466, 1482, 1487, 1498, 1508, 1786, 3037, 3051, 3068, 3071, 3105, 3117, 3151, 3155, 3175, 3185, 3596, 3716
Zero-point energy: 502 kJ/mol
Entropy at 298.15 K (vibrations below 60 cm^-1 counted as 60): 489.4 J/(mol K)
Rotational constants (GHz): 1.703, 0.402, 0.372